# Bond lengths and angles (computed, isolated molecules, atoms numbered as in the SMILES, hydrogens last)

## C#CC[C@@H]1C=C1C#C

| bond | length (Å) |
| --- | --- |
| C1#C2 | 1.205 |
| C2-C3 | 1.463 |
| C3-C4 | 1.519 |
| C4-C5 | 1.495 |
| C5=C6 | 1.302 |
| C6-C7 | 1.397 |
| C7#C8 | 1.208 |
| C6-C4 | 1.508 |

| angle | value (degrees) |
| --- | --- |
| C1-C2-C3 | 178.3 |
| C2-C3-C4 | 111.8 |
| C3-C4-C5 | 121.0 |
| C3-C4-C6 | 120.4 |
| C5-C4-C6 | 51.4 |
| C4-C5-C6 | 64.8 |
| C5-C6-C7 | 151.4 |
| C5-C6-C4 | 63.8 |
| C7-C6-C4 | 144.8 |
| C6-C7-C8 | 177.8 |

## COc1ccc(/C(CC(F)(F)F)=N\O)cc1

| bond | length (Å) |
| --- | --- |
| C1-O2 | 1.415 |
| O2-C3 | 1.356 |
| C3:C4 | 1.393 |
| C4:C5 | 1.391 |
| C5:C6 | 1.392 |
| C6-C7 | 1.477 |
| C7-C8 | 1.505 |
| C8-C9 | 1.510 |
| C9-F10 | 1.336 |
| C9-F11 | 1.337 |
| C9-F12 | 1.340 |
| C7=N13 | 1.284 |
| N13-O14 | 1.397 |
| C6:C15 | 1.400 |
| C15:C16 | 1.381 |
| C16:C3 | 1.396 |

| angle | value (degrees) |
| --- | --- |
| C1-O2-C3 | 117.0 |
| O2-C3-C4 | 124.5 |
| O2-C3-C16 | 115.8 |
| C4-C3-C16 | 119.7 |
| C3-C4-C5 | 119.7 |
| C4-C5-C6 | 121.2 |
| C5-C6-C7 | 121.7 |
| C5-C6-C15 | 118.3 |
| C7-C6-C15 | 119.9 |
| C6-C7-C8 | 119.9 |
| C6-C7-N13 | 127.0 |
| C8-C7-N13 | 113.1 |
| C7-C8-C9 | 113.3 |
| C8-C9-F10 | 111.9 |

## CC(=O)C[C@@H](CC=O)CP(C)C

| bond | length (Å) |
| --- | --- |
| C1-C2 | 1.507 |
| C2=O3 | 1.212 |
| C2-C4 | 1.514 |
| C4-C5 | 1.523 |
| C5-C6 | 1.522 |
| C6-C7 | 1.501 |
| C7=O8 | 1.208 |
| C5-C9 | 1.532 |
| C9-P10 | 1.847 |
| P10-C11 | 1.836 |
| P10-C12 | 1.836 |

| angle | value (degrees) |
| --- | --- |
| C1-C2-O3 | 121.7 |
| C1-C2-C4 | 116.1 |
| O3-C2-C4 | 122.3 |
| C2-C4-C5 | 114.0 |
| C4-C5-C6 | 110.9 |
| C4-C5-C9 | 111.1 |
| C6-C5-C9 | 110.3 |
| C5-C6-C7 | 115.1 |
| C6-C7-O8 | 124.8 |
| C5-C9-P10 | 112.9 |
| C9-P10-C11 | 98.5 |
| C9-P10-C12 | 99.1 |
| C11-P10-C12 | 99.2 |

## CO[C@@H](N)NC(=O)c1ccccc1

| bond | length (Å) |
| --- | --- |
| C1-O2 | 1.418 |
| O2-C3 | 1.397 |
| C3-N4 | 1.432 |
| C3-N5 | 1.453 |
| N5-C6 | 1.358 |
| C6=O7 | 1.223 |
| C6-C8 | 1.495 |
| C8:C9 | 1.394 |
| C9:C10 | 1.388 |
| C10:C11 | 1.392 |
| C11:C12 | 1.390 |
| C12:C13 | 1.390 |
| C13:C8 | 1.395 |

| angle | value (degrees) |
| --- | --- |
| C1-O2-C3 | 112.6 |
| O2-C3-N4 | 111.5 |
| O2-C3-N5 | 103.1 |
| N4-C3-N5 | 114.5 |
| C3-N5-C6 | 119.7 |
| N5-C6-O7 | 121.7 |
| N5-C6-C8 | 116.5 |
| O7-C6-C8 | 121.9 |
| C6-C8-C9 | 117.5 |
| C6-C8-C13 | 122.9 |
| C9-C8-C13 | 119.7 |
| C8-C9-C10 | 120.2 |
| C9-C10-C11 | 120.1 |
| C10-C11-C12 | 120.0 |